Enthalpies of homolysis, calculated (isolated molecules, 298.15 K, some bonds left out, machine-learned potential, ±2 kJ/mol)

CC(C)C1CCCC1ON=O

bond: radicals formed | enthalpy of homolysis (kJ/mol)
- C-C: [CH3] + C[CH]C1CCCC1ON=O | 368.4
- C-C: C[CH]C + O=NOC1[CH]CCC1 | 356.2
- C-O: CC(C)C1[CH]CCC1 + [O]N=O | 248.9
- N-O: CC(C)C1CCCC1[O] + [N]=O | 173.9
- C-H: [CH2]C(C)C1CCCC1ON=O + [H] | 426.7
- C-H: C[C](C)C1CCCC1ON=O + [H] | 407.9
- C-H: CC(C)[C]1CCCC1ON=O + [H] | 398.8
- C-H: CC(C)C1[CH]CCC1ON=O + [H] | 407.1
- C-H: CC(C)C1C[CH]CC1ON=O + [H] | 404.6
- C-H: CC(C)C1CC[CH]C1ON=O + [H] | 406.6

CC(C)C1CCCC1OP(=O)(O)O

- C-C: [CH3] + C[CH]C1CCCC1OP(=O)(O)O | 369.7
- C-C: C[CH]C + O=P(O)(O)OC1[CH]CCC1 | 361.8
- C-O: CC(C)C1[CH]CCC1 + [O]P(=O)(O)O | 392.8
- O-P: CC(C)C1CCCC1[O] + O=[P](O)O | 476.8
- O-P: CC(C)C1CCCC1O[P](=O)O + [OH] | 515.8
- C-H: [CH2]C(C)C1CCCC1OP(=O)(O)O + [H] | 426.0
- C-H: C[C](C)C1CCCC1OP(=O)(O)O + [H] | 409.5
- C-H: CC(C)[C]1CCCC1OP(=O)(O)O + [H] | 400.8
- C-H: CC(C)C1[CH]CCC1OP(=O)(O)O + [H] | 407.3
- C-H: CC(C)C1C[CH]CC1OP(=O)(O)O + [H] | 404.9
- C-H: CC(C)C1CC[CH]C1OP(=O)(O)O + [H] | 410.3
- C-H: CC(C)C1CCC[C]1OP(=O)(O)O + [H] | 410.8
- O-H: CC(C)C1CCCC1OP([O])(=O)O + [H] | 475.9

CC(C)C1CCCC1S(C)(=O)=O

- C-C: [CH3] + C[CH]C1CCCC1S(C)(=O)=O | 366.3
- C-C: C[CH]C + CS(=O)(=O)C1[CH]CCC1 | 355.7
- C-S: CC(C)C1[CH]CCC1 + C[S](=O)=O | 296.9
- C-S: CC(C)C1CCCC1[S](=O)=O + [CH3] | 296.8
- C-H: [CH2]C(C)C1CCCC1S(C)(=O)=O + [H] | 424.0
- C-H: C[C](C)C1CCCC1S(C)(=O)=O + [H] | 402.8
- C-H: CC(C)[C]1CCCC1S(C)(=O)=O + [H] | 396.7
- C-H: CC(C)C1[CH]CCC1S(C)(=O)=O + [H] | 411.3
- C-H: CC(C)C1C[CH]CC1S(C)(=O)=O + [H] | 410.7
- C-H: CC(C)C1CC[CH]C1S(C)(=O)=O + [H] | 407.6
- C-H: CC(C)C1CCC[C]1S(C)(=O)=O + [H] | 407.6
- C-H: [CH2]S(=O)(=O)C1CCCC1C(C)C + [H] | 435.7

CC1CCCC1Br

- C-C: [CH3] + BrC1[CH]CCC1 | 349.7
- C-Br: CC1[CH]CCC1 + [Br] | 291.6
- C-H: [CH2]C1CCCC1Br + [H] | 426.0
- C-H: C[C]1CCCC1Br + [H] | 377.3
- C-H: CC1[CH]CCC1Br + [H] | 407.6
- C-H: CC1C[CH]CC1Br + [H] | 405.8
- C-H: CC1CC[CH]C1Br + [H] | 400.6
- C-H: CC1CCC[C]1Br + [H] | 400.6

CC1CCCC1C#N

- C-C: [CH3] + N#CC1[CH]CCC1 | 369.0
- C-C: CC1[CH]CCC1 + [C]#N | 497.2
- C-H: [CH2]C1CCCC1C#N + [H] | 426.8
- C-H: C[C]1CCCC1C#N + [H] | 401.1
- C-H: CC1[CH]CCC1C#N + [H] | 405.8
- C-H: CC1C[CH]CC1C#N + [H] | 406.3
- C-H: CC1CC[CH]C1C#N + [H] | 410.7
- C-H: CC1CCC[C]1C#N + [H] | 369.4

CC1CCCC1C(C)(C)C

- C-C: [CH3] + CC(C)(C)C1[CH]CCC1 | 357.9
- C-C: CC1[CH]CCC1 + C[C](C)C | 342.4
- C-C: C[C](C)C1CCCC1C + [CH3] | 358.2
- C-H: [CH2]C1CCCC1C(C)(C)C + [H] | 423.7
- C-H: C[C]1CCCC1C(C)(C)C + [H] | 399.3
- C-H: CC1[CH]CCC1C(C)(C)C + [H] | 410.2
- C-H: CC1C[CH]CC1C(C)(C)C + [H] | 410.1
- C-H: CC1CC[CH]C1C(C)(C)C + [H] | 404.1
- C-H: CC1CCC[C]1C(C)(C)C + [H] | 398.0
- C-H: [CH2]C(C)(C)C1CCCC1C + [H] | 424.9